Reaction enthalpies from bond strengths (computed, gas phase, 298.15 K, bond dissociation enthalpies in kcal/mol, ±0.6 kcal/mol)

CN(C=CS(C)(=O)=O)Cc1ccc(N)cc1 + hydrogen ([H][H]) → CNC=CS(C)(=O)=O + Cc1ccc(N)cc1
Broken: N-C in CN(C=CS(C)(=O)=O)Cc1ccc(N)cc1 64.8, H-H in hydrogen ([H][H]) 104.1
Formed: N-H in CNC=CS(C)(=O)=O 92.5, C-H in Cc1ccc(N)cc1 88.3
ΔH = 168.9 - 180.8 = -11.9 kcal/mol

CC(C)(C)c1ccccc1C(N)=O + chlorine (ClCl) → CC(C)(CCl)c1ccccc1C(N)=O + hydrogen chloride (Cl)
Broken: C-H in CC(C)(C)c1ccccc1C(N)=O 100.5, Cl-Cl in chlorine (ClCl) 57.8
Formed: C-Cl in CC(C)(CCl)c1ccccc1C(N)=O 85.6, H-Cl in hydrogen chloride (Cl) 103.0
ΔH = 158.3 - 188.6 = -30.3 kcal/mol